## Bond dissociation enthalpies of C=C(C)C=C=Cc1ccc(OC)cc1, calculated (gas phase, 298.15 K, from a machine-learned potential, ±0.6 kcal/mol)

| bond | radicals formed | bond dissociation enthalpy (kcal/mol) |
| --- | --- | --- |
| C-O | C=C(C)C=C=Cc1ccc([O])cc1 + methyl radical, [CH3] | 61.5 |
| C-H | C=C(C)C=C=[C]c1ccc(OC)cc1 + hydrogen atom, [H] | 80.6 |
| C-H | C=C(C)[C]=C=Cc1ccc(OC)cc1 + hydrogen atom, [H] | 81.7 |
| C-C | C=[C]C + [CH]=C=Cc1ccc(OC)cc1 | 86.1 |
| C-H | [CH2]C(=C)C=C=Cc1ccc(OC)cc1 + hydrogen atom, [H] | 90.2 |
| C-C | [CH]=C=CC(=C)C + COc1cc[c]cc1 | 90.8 |
| C-H | [CH2]Oc1ccc(C=C=CC(=C)C)cc1 + hydrogen atom, [H] | 97.5 |
| C-O | C=C(C)C=C=Cc1cc[c]cc1 + methoxy radical, C[O] | 102.0 |
| C-C | C=[C]C=C=Cc1ccc(OC)cc1 + methyl radical, [CH3] | 102.1 |
| C-H | C=C(C)C=C=Cc1c[c]c(OC)cc1 + hydrogen atom, [H] | 112.5 |
| C-H | [CH]=C(C)C=C=Cc1ccc(OC)cc1 + hydrogen atom, [H] | 112.7 |
| C-H | C=C(C)C=C=Cc1[c]cc(OC)cc1 + hydrogen atom, [H] | 112.8 |